Computed tautomeric equilibria (isolated molecules, 298.15 K, ±0.3 to 1 kcal/mol):

tautomer A	tautomer B	ΔH (A to B) (kcal/mol)	ΔG (A to B) (kcal/mol)
[O-][N+](O)=C=CF	O=[N+]([O-])C=CF	-37.8	-37.2
CC(=O)Oc1cc(=S)[nH]o1	CC(=O)Oc1cc(S)no1	-9.3	-9.7
C=C(O)Oc1cc(=S)[nH]o1	CC(=O)Oc1cc(S)no1	-34.7	-35.3
C=C(O)Oc1cc(S)no1	CC(=O)Oc1cc(S)no1	-26.1	-26.2
CC(=O)Oc1cnc(C(=N)O)nc1	CC(=O)Oc1cnc(C(N)=O)nc1	-10.9	-11.7
C=C(O)Oc1cnc(C(=N)O)nc1	CC(=O)Oc1cnc(C(N)=O)nc1	-36.5	-37.9
C=C(O)Oc1cnc(C(N)=O)nc1	CC(=O)Oc1cnc(C(N)=O)nc1	-25.2	-25.4
O=C(C=C(O)O)c1cccc(CO)c1	O=C(O)CC(=O)c1cccc(CO)c1	-4.1	-5.0
O=C(O)C=C(O)c1cccc(CO)c1	O=C(O)CC(=O)c1cccc(CO)c1	2.0	1.3
C=CC(C)OC(O)=CCOC	C=CC(C)OC(=O)CCOC	-22.7	-23.4
CN(CS(C)(=O)=O)C(O)=CC#N	CN(CS(C)(=O)=O)C(=O)CC#N	-12.9	-13.2
C#CN1CC(c2ccccc2)C=C1O	C#CN1CC(c2ccccc2)CC1=O	-23.1	-23.1
COC(=O)c1ccc(CNc2[nH]c(C)nc2C(F)F)c([N+](=O)[O-])c1	COC(=O)c1ccc(CNc2nc(C)[nH]c2C(F)F)c([N+](=O)[O-])c1	0.6	0.4
C=C1NC(NCc2ccc(C(=O)OC)cc2[N+](=O)[O-])=C(C(F)F)N1	COC(=O)c1ccc(CNc2nc(C)[nH]c2C(F)F)c([N+](=O)[O-])c1	-28.3	-29.1
CC(C)(C)C1C=C(O)N(N)C1	CC(C)(C)C1CC(=O)N(N)C1	-23.4	-24.1
CC(O)=NC1=C(O)CCC(S)C1	CC(=O)NC1CC(S)CCC1=O	-18.2	-19.3
C=C(O)NC1CC(S)CCC1=O	CC(=O)NC1CC(S)CCC1=O	-25.5	-26.3
C=C(O)NC1=C(O)CCC(S)C1	CC(=O)NC1CC(S)CCC1=O	-31.7	-32.3
CC(=O)NC1CC(S)CC=C1O	CC(=O)NC1CC(S)CCC1=O	-9.7	-10.2
C=C(C)C=NOC(O)=COc1ccccc1	C=C(C)C=NOC(=O)COc1ccccc1	-20.5	-20.4
CSCC(=O)CC=O	CSCC(=O)C=CO	-4.1	-3.0
CSCC(O)=CC=O	CSCC(=O)C=CO	-1.6	-1.8
CSC=C(O)CC=O	CSCC(=O)C=CO	-10.4	-9.3
CSC=C(O)C=CO	CSCC(=O)C=CO	-15.6	-15.4